# Reaction energies, calculated (isolated molecules, 298.15 K, ±0.6 kcal/mol)

{"reaction": "C#Cc1cc(CC(C)=O)on1 + ClCl → C#Cc1noc(CC(C)=O)c1Cl + Cl", "reaction_enthalpy_kcal_per_mol": -24.9}
{"reaction": "C#Cc1cc(CC(C)=O)on1 + ClCl → C#Cc1cc(CC(=O)CCl)on1 + Cl", "reaction_enthalpy_kcal_per_mol": -24.6}
{"reaction": "C#Cc1cc(CN)no1 + ClCl → C#Cc1onc(CN)c1Cl + Cl", "reaction_enthalpy_kcal_per_mol": -25.1}
{"reaction": "C#Cc1cc(CN)no1 + C → C#C + Cc1cc(CN)no1", "reaction_enthalpy_kcal_per_mol": 3.3}
{"reaction": "C#Cc1cc(O)on1 + O[N+](=O)[O-] → C#Cc1noc(O)c1[N+](=O)[O-] + O", "reaction_enthalpy_kcal_per_mol": -28.0}
{"reaction": "C#Cc1cc(O)on1 + ClCl → C#Cc1noc(O)c1Cl + Cl", "reaction_enthalpy_kcal_per_mol": -23.4}
{"reaction": "C#Cc1cc(OC)on1 + ClCl → C#Cc1cc(OCCl)on1 + Cl", "reaction_enthalpy_kcal_per_mol": -28.0}
{"reaction": "C#Cc1cc(OC)on1 + [H][H] → C=Cc1cc(OC)on1", "reaction_enthalpy_kcal_per_mol": -44.9}
{"reaction": "C#Cc1cc(SC)no1 + ClCl → C#Cc1onc(SC)c1Cl + Cl", "reaction_enthalpy_kcal_per_mol": -24.8}
{"reaction": "C#Cc1cc(SC)no1 + [H][H] → C=Cc1cc(SC)no1", "reaction_enthalpy_kcal_per_mol": -45.1}
{"reaction": "C#Cc1ccno1 + O[N+](=O)[O-] → C#Cc1oncc1[N+](=O)[O-] + O", "reaction_enthalpy_kcal_per_mol": -22.2}
{"reaction": "C#Cc1ccno1 + O[N+](=O)[O-] → C#Cc1cc([N+](=O)[O-])no1 + O", "reaction_enthalpy_kcal_per_mol": -20.8}
{"reaction": "C=C(C)c1cc(-c2ccc(C(F)(F)F)cc2)on1 + O[N+](=O)[O-] → C=C(C)c1cc(-c2ccc(C(F)(F)F)cc2[N+](=O)[O-])on1 + O", "reaction_enthalpy_kcal_per_mol": -22.1}
{"reaction": "C=C(C)c1cc(-c2ccc(C(F)(F)F)cc2)on1 + O → CC(C)(O)c1cc(-c2ccc(C(F)(F)F)cc2)on1", "reaction_enthalpy_kcal_per_mol": -10.3}
{"reaction": "C=C(C)c1cc(-c2ccc(F)cc2)on1 + Cl → CC(C)(Cl)c1cc(-c2ccc(F)cc2)on1", "reaction_enthalpy_kcal_per_mol": -13.6}
{"reaction": "C=C(C)c1cc(-c2ccc(F)cc2)on1 + ClCl → C=C(CCl)c1cc(-c2ccc(F)cc2)on1 + Cl", "reaction_enthalpy_kcal_per_mol": -26.4}